Conformers (computed, gas phase, atoms numbered as in the SMILES, hydrogens last, ±0.4 kJ/mol)

CC(=O)C[C@@H](ONc1nc(S(N)(=O)=O)c(C)[nH]1)c1ncco1:

conformer: shape | relative energy (kJ/mol)
1: C1-C2-C4-C5 -172°; C2-C4-C5-O6 70°; C4-C5-O6-N7 -170°; C5-O6-N7-C8 117°; O6-N7-C8-N9 148°; hydrogen bond N17-H···O3 1.93 Å | 0.0
2: C1-C2-C4-C5 -172°; C2-C4-C5-O6 70°; C4-C5-O6-N7 -168°; C5-O6-N7-C8 120°; O6-N7-C8-N9 143°; hydrogen bond N17-H···O3 1.94 Å | 1.0
3: C1-C2-C4-C5 -170°; C2-C4-C5-O6 69°; C4-C5-O6-N7 -169°; C5-O6-N7-C8 120°; O6-N7-C8-N9 143°; hydrogen bond N17-H···O3 1.95 Å | 7.1
4: C1-C2-C4-C5 -96°; C2-C4-C5-O6 -70°; C4-C5-O6-N7 -69°; C5-O6-N7-C8 139°; O6-N7-C8-N9 134°; hydrogen bond N17-H···O3 1.84 Å | 7.6
5: C1-C2-C4-C5 -176°; C2-C4-C5-O6 69°; C4-C5-O6-N7 -110°; C5-O6-N7-C8 -69°; O6-N7-C8-N9 154°; hydrogen bond N7-H···O3 2.05 Å; hydrogen bond N17-H···N19 2.06 Å | 13.2

CC(=O)C[C@@H](c1ccccc1NO)[C@H]1CC[C@H](N)N1:

1: C1-C2-C4-C5 173°; C2-C4-C5-C6 154°; C4-C5-C6-C7 -124°; C10-C11-N12-O13 -29°; C11-N12-O13-H31 123°; hydrogen bond N12-H···N19 1.88 Å | 0.0
2: C1-C2-C4-C5 -107°; C2-C4-C5-C6 60°; C4-C5-C6-C7 -119°; C10-C11-N12-O13 -25°; C11-N12-O13-H31 122°; hydrogen bond N12-H···N19 1.89 Å | 7.3
3: C1-C2-C4-C5 -164°; C2-C4-C5-C6 69°; C4-C5-C6-C7 62°; C10-C11-N12-O13 -11°; C11-N12-O13-H31 124°; hydrogen bond N12-H···O3 2.15 Å | 13.5
4: C1-C2-C4-C5 164°; C2-C4-C5-C6 151°; C4-C5-C6-C7 48°; C10-C11-N12-O13 89°; C11-N12-O13-H31 79°; hydrogen bond O13-H···N19 1.98 Å | 15.5
5: C1-C2-C4-C5 -70°; C2-C4-C5-C6 155°; C4-C5-C6-C7 37°; C10-C11-N12-O13 13°; C11-N12-O13-H31 56°; hydrogen bond N12-H···N19 2.14 Å | 20.5

CC(=O)C[C@@H](c1nncc(O/C=N/c2ccccc2)n1)S(N)(=O)=O:

1: C1-C2-C4-C5 -158°; C2-C4-C5-C6 66°; C4-C5-C6-N7 6°; C9-C10-O11-C12 152°; C10-O11-C12-N13 -19°; hydrogen bond N22-H···N13 2.16 Å | 0.0
2: C1-C2-C4-C5 -155°; C2-C4-C5-C6 68°; C4-C5-C6-N7 0°; C9-C10-O11-C12 -47°; C10-O11-C12-N13 -9°; hydrogen bond N22-H···N20 2.27 Å | 4.8
3: C1-C2-C4-C5 -153°; C2-C4-C5-C6 71°; C4-C5-C6-N7 -7°; C9-C10-O11-C12 143°; C10-O11-C12-N13 -30°; hydrogen bond N22-H···N13 2.19 Å | 4.9
4: C1-C2-C4-C5 75°; C2-C4-C5-C6 62°; C4-C5-C6-N7 102°; C9-C10-O11-C12 -160°; C10-O11-C12-N13 -160° | 7.7
5: C1-C2-C4-C5 144°; C2-C4-C5-C6 158°; C4-C5-C6-N7 -175°; C9-C10-O11-C12 85°; C10-O11-C12-N13 -2° | 9.7